# Enthalpies of isomers (computed, gas phase, 298.15 K)

## C14H18N2O (±0.012 eV)

isomer	relative enthalpy (eV)
C=C[C@@]12CCCCC[C@@H]1c1ncn(C=O)c1C2	0.000
C=C[C@@]12CCCCC[C@H]1c1ncn(C=O)c1C2	0.132

## C14H18N4O3 (±0.013 eV)

isomer	relative enthalpy (eV)
c1nc2nnoc2cc1O[C@@H]1CC[C@H]2CCCCN[C@@H]2O1	0.000
c1nc2nnoc2cc1O[C@@H]1CC[C@@H]2CCCCN[C@@H]2O1	0.009
c1nc2nnoc2cc1O[C@@H]1CC[C@H]2CCCCN[C@H]2O1	0.025
c1nc2nnoc2cc1O[C@@H]1CC[C@@H]2CCCCN[C@H]2O1	0.057

## C13H20N4OS (±0.04 eV)

isomer	relative enthalpy (eV)
CN[C@@H]1CC[C@@H](NC(=O)Nc2ccccn2)[C@@H](S)C1	0.000
O=C(N[C@@H]1CCCNC1)N[C@@H]1CCCc2scnc21	0.078
CC(=O)[C@@H]1CN[C@@H]2CCC[C@]2([C@H](C)c2nnsn2)C1	1.636
C[C@@H](c1nc[nH]n1)[C@@H]1C[C@H]2CC[C@H]3OC[C@H]3S[C@H]2N1	2.311
CC(C)(NO)[C@@]12CCCC[C@@H]1c1nncnc1CS2	3.283
c1nnncc1CS[C@@]12CCOC[C@@H]1CCCCN2	3.510

## C10H7N11O2 (±0.014 eV)

isomer	relative enthalpy (eV)
O=C(Nc1nn[nH]n1)c1nccnc1O/C=N/c1nccnn1	0.000
O=C(Nc1nn[nH]n1)c1nccnc1O/C=N\c1nccnn1	0.052